Calculated bond strengths (gas phase, 298.15 K, ±2 kJ/mol):

**NC(=O)c1cccc(CCBr)c1**

| bond | radicals formed | bond dissociation enthalpy (kJ/mol) |
| --- | --- | --- |
| C-H | NC(=O)c1c[c]cc(CCBr)c1 + hydrogen atom, [H] | 472 |
| C-H | NC(=O)c1cc[c]c(CCBr)c1 + hydrogen atom, [H] | 471 |
| C-H | NC(=O)c1[c]ccc(CCBr)c1 + hydrogen atom, [H] | 466 |
| C-H | NC(=O)c1[c]c(CCBr)ccc1 + hydrogen atom, [H] | 464 |
| N-H | [NH]C(=O)c1cccc(CCBr)c1 + hydrogen atom, [H] | 463 |
| C-C | NC(=O)c1c[c]ccc1 + [CH2]CBr | 424 |
| C-C | N[C]=O + BrCCc1c[c]ccc1 | 421 |
| C-H | NC(=O)c1cccc(C[CH]Br)c1 + hydrogen atom, [H] | 415 |
| C-N | amino radical, [NH2] + O=[C]c1cccc(CCBr)c1 | 412 |
| C-H | NC(=O)c1cccc([CH]CBr)c1 + hydrogen atom, [H] | 365 |
| C-C | [CH2]c1cccc(C(N)=O)c1 + [CH2]Br | 327 |
| C-Br | [CH2]Cc1cccc(C(N)=O)c1 + bromine atom, [Br] | 300 |

**CN(C)CCOC=O**

| bond | radicals formed | bond dissociation enthalpy (kJ/mol) |
| --- | --- | --- |
| C-H | CN(C)C[CH]OC=O + hydrogen atom, [H] | 413 |
| C-H | CN(C)CCO[C]=O + hydrogen atom, [H] | 413 |
| C-O | CN(C)CC[O] + formyl radical, [CH]=O | 410 |
| C-H | [CH2]N(C)CCOC=O + hydrogen atom, [H] | 392 |
| C-O | [CH2]CN(C)C + [O]C=O | 383 |
| C-H | CN(C)[CH]COC=O + hydrogen atom, [H] | 381 |
| C-C | [CH2]N(C)C + [CH2]OC=O | 340 |
| C-N | C[N]C + [CH2]COC=O | 335 |
| C-N | methyl radical, [CH3] + C[N]CCOC=O | 328 |

**C=CC=C(C=O)c1ccc(C#N)cc1**

| bond | radicals formed | bond dissociation enthalpy (kJ/mol) |
| --- | --- | --- |
| C-C | C=CC=C(C=O)c1cc[c]cc1 + [C]#N | 560 |
| C-C | vinyl radical, [CH]=C + [CH]=C(C=O)c1ccc(C#N)cc1 | 496 |
| C-C | C=CC=[C]C=O + N#Cc1cc[c]cc1 | 493 |
| C-H | C=CC=C(C=O)c1c[c]c(C#N)cc1 + hydrogen atom, [H] | 479 |
| C-H | C=CC=C(C=O)c1[c]cc(C#N)cc1 + hydrogen atom, [H] | 477 |
| C-H | [CH]=CC=C(C=O)c1ccc(C#N)cc1 + hydrogen atom, [H] | 469 |
| C-H | C=C[C]=C(C=O)c1ccc(C#N)cc1 + hydrogen atom, [H] | 430 |
| C-H | C=[C]C=C(C=O)c1ccc(C#N)cc1 + hydrogen atom, [H] | 401 |
| C-H | C=CC=C([C]=O)c1ccc(C#N)cc1 + hydrogen atom, [H] | 379 |
| C-C | C=CC=[C]c1ccc(C#N)cc1 + formyl radical, [CH]=O | 372 |

**CC(=O)Oc1cccc(C(=O)NCC(F)(F)F)c1**

| bond | radicals formed | bond dissociation enthalpy (kJ/mol) |
| --- | --- | --- |
| C-F | CC(=O)Oc1cccc(C(=O)NC[C](F)F)c1 + fluorine atom, [F] | 535 |
| C-H | CC(=O)Oc1[c]ccc(C(=O)NCC(F)(F)F)c1 + hydrogen atom, [H] | 479 |
| C-H | CC(=O)Oc1c[c]cc(C(=O)NCC(F)(F)F)c1 + hydrogen atom, [H] | 474 |
| C-H | CC(=O)Oc1cc[c]c(C(=O)NCC(F)(F)F)c1 + hydrogen atom, [H] | 469 |
| C-H | CC(=O)Oc1[c]c(C(=O)NCC(F)(F)F)ccc1 + hydrogen atom, [H] | 463 |
| N-H | CC(=O)Oc1cccc(C(=O)[N]CC(F)(F)F)c1 + hydrogen atom, [H] | 451 |
| C-C | CC(=O)Oc1c[c]ccc1 + O=[C]NCC(F)(F)F | 431 |
| C-O | CC([O])=O + O=C(NCC(F)(F)F)c1c[c]ccc1 | 421 |
| C-H | [CH2]C(=O)Oc1cccc(C(=O)NCC(F)(F)F)c1 + hydrogen atom, [H] | 412 |
| C-N | CC(=O)Oc1cccc([C]=O)c1 + [NH]CC(F)(F)F | 409 |
| C-N | CC(=O)Oc1cccc(C([NH])=O)c1 + [CH2]C(F)(F)F | 402 |
| C-H | CC(=O)Oc1cccc(C(=O)N[CH]C(F)(F)F)c1 + hydrogen atom, [H] | 395 |
| C-C | methyl radical, [CH3] + O=[C]Oc1cccc(C(=O)NCC(F)(F)F)c1 | 395 |
| C-C | [CH2]NC(=O)c1cccc(OC(C)=O)c1 + F[C](F)F | 386 |
| C-O | acetyl radical, C[C]=O + [O]c1cccc(C(=O)NCC(F)(F)F)c1 | 324 |

**Cn1nnc(C(F)F)n1**

| bond | radicals formed | bond dissociation enthalpy (kJ/mol) |
| --- | --- | --- |
| C-C | Cn1n[c]nn1 + F[CH]F | 467 |
| C-F | Cn1nnc([CH]F)n1 + fluorine atom, [F] | 459 |
| C-N | methyl radical, [CH3] + FC(F)C1=N[N]N=N1 | 438 |
| C-H | Cn1nnc([C](F)F)n1 + hydrogen atom, [H] | 410 |
| C-H | [CH2]n1nnc(C(F)F)n1 + hydrogen atom, [H] | 405 |

**C=C(C)C1CC=CCC1**

| bond | radicals formed | bond dissociation enthalpy (kJ/mol) |
| --- | --- | --- |
| C-H | [CH]=C(C)C1CC=CCC1 + hydrogen atom, [H] | 467 |
| C-H | C=C(C)C1CC=[C]CC1 + hydrogen atom, [H] | 458 |
| C-H | C=C(C)C1C[C]=CCC1 + hydrogen atom, [H] | 457 |
| C-H | C=C(C)C1[CH]CC=CC1 + hydrogen atom, [H] | 414 |
| C-C | C=[C]C1CC=CCC1 + methyl radical, [CH3] | 412 |
| C-C | C=[C]C + [CH]1CC=CCC1 | 405 |
| C-H | [CH2]C(=C)C1CC=CCC1 + hydrogen atom, [H] | 369 |
| C-H | C=C(C)[C]1CC=CCC1 + hydrogen atom, [H] | 359 |
| C-H | C=C(C)C1C[CH]C=CC1 + hydrogen atom, [H] | 352 |
| C-H | C=C(C)C1[CH]C=CCC1 + hydrogen atom, [H] | 352 |

**COCCC(OC)(OC)c1ccc(C)cc1**

| bond | radicals formed | bond dissociation enthalpy (kJ/mol) |
| --- | --- | --- |
| C-H | COCCC(OC)(OC)c1[c]cc(C)cc1 + hydrogen atom, [H] | 473 |
| C-H | COCCC(OC)(OC)c1c[c]c(C)cc1 + hydrogen atom, [H] | 470 |
| C-C | COCCC(OC)(OC)c1cc[c]cc1 + methyl radical, [CH3] | 432 |
| C-C | COCC[C](OC)OC + Cc1cc[c]cc1 | 421 |
| C-H | COC[CH]C(OC)(OC)c1ccc(C)cc1 + hydrogen atom, [H] | 418 |
| C-H | [CH2]OC(CCOC)(OC)c1ccc(C)cc1 + hydrogen atom, [H] | 406 |
| C-H | [CH2]OCCC(OC)(OC)c1ccc(C)cc1 + hydrogen atom, [H] | 401 |
| C-H | CO[CH]CC(OC)(OC)c1ccc(C)cc1 + hydrogen atom, [H] | 394 |
| C-H | [CH2]c1ccc(C(CCOC)(OC)OC)cc1 + hydrogen atom, [H] | 377 |
| C-C | [CH2]OC + [CH2]C(OC)(OC)c1ccc(C)cc1 | 366 |
| C-O | methoxy radical, C[O] + [CH2]CC(OC)(OC)c1ccc(C)cc1 | 356 |
| C-O | COCCC([O])(OC)c1ccc(C)cc1 + methyl radical, [CH3] | 350 |
| C-O | methyl radical, [CH3] + COC(CC[O])(OC)c1ccc(C)cc1 | 349 |
| C-C | [CH2]COC + CO[C](OC)c1ccc(C)cc1 | 335 |
| C-O | COCC[C](OC)c1ccc(C)cc1 + methoxy radical, C[O] | 334 |